Electron affinities of radicals, calculated (gas phase, 298.15 K, ±2 kJ/mol):

radical	anion	electron affinity (kJ/mol)
CC(C)(C)CCC[NH]	CC(C)(C)CCC[NH-]	73
CC(C)(C)C[CH]C#N	CC(C)(C)C[CH-]C#N	142
CC(C)(C)C[CH]C(=O)O	CC(C)(C)C[CH-]C(=O)O	172
CC(C)(C)CCC[O]	CC(C)(C)CCC[O-]	185
[CH2]C(=O)OCCc1cccs1	[CH2-]C(=O)OCCc1cccs1	190
[CH2]C(=O)OCCc1ccncc1	[CH2-]C(=O)OCCc1ccncc1	202
CC(C)(C)CCC([O])=O	CC(C)(C)CCC(=O)[O-]	328